Geometry (calculated, gas phase, Å, at the energy minimum)

18
C5H9FN2O
C 1.5249 -0.4089 1.1811
H 2.9922 0.9784 0.5487
H 0.8444 2.3228 0.5658
N -1.5161 0.0103 -0.7772
H 3.6127 -0.5969 1.2767
H -0.1934 0.6917 1.7439
C 2.7714 0.0157 0.9900
H -1.2781 0.9578 -1.0232
C -2.4631 -0.7294 -1.5189
H 1.3350 -1.3771 1.6239
H -3.3073 -0.1010 -1.7884
F -1.9119 -1.1907 -2.7086
O -0.8676 -1.7215 0.5481
H 1.1814 1.3813 -0.7156
C 0.2905 0.3723 0.8151
H -2.7678 -1.5950 -0.9398
C -0.7373 -0.5735 0.1767
N 0.4900 1.5638 0.0018
SMILES: C=C[C@@H](N)C(=O)NCF

27
C8H16O2Si
Si -0.1735 -0.3119 -1.2188
H -0.8697 1.9955 -0.6261
O 1.2977 2.4172 0.9042
C -1.3369 1.1484 -1.1281
C 1.4846 0.2495 -1.8661
H -0.2471 -2.4666 -2.4515
C 0.0619 -0.6139 1.8250
C -0.8949 -1.5917 -2.3763
H 1.3919 0.6332 -2.8837
O 2.1473 1.2922 2.6423
H -0.3636 1.0093 3.1500
H -2.2717 0.9074 -0.6190
H -2.0310 -0.8910 1.1801
H 0.7420 -1.1038 2.5082
H -1.2386 -2.4146 1.7826
H 0.7022 -2.0424 0.3218
C 1.1479 1.6224 1.7970
H 2.2005 -0.5740 -1.8863
C 0.0495 -1.1789 0.4203
H -0.9061 1.2824 1.4885
H 2.9193 1.7978 2.3583
H 1.8934 1.0455 -1.2431
H -1.8719 -1.9302 -2.0279
C -0.1119 0.8629 2.0986
H -1.0202 -1.1835 -3.3805
H -1.5920 1.4632 -2.1421
C -1.1091 -1.4243 1.3725
SMILES: C[Si](C)(C)[C@@H]1C[C@@H]1CC(=O)O

27
C8H16O2Si
H -1.1050 -0.0584 1.2764
H 3.0562 0.1082 2.4693
C -2.5498 1.0390 -1.4614
C 2.3812 -0.7581 -0.6125
C -0.7492 -1.9273 0.1863
H -2.9160 -1.0030 -1.8078
H 0.7750 2.4849 1.1165
C -1.0307 -0.8153 -0.7711
H -3.0617 -0.5272 -0.1327
Si 1.3424 0.1181 0.6725
C 1.3459 1.9554 0.3517
O -1.6325 1.7488 -1.7789
H -1.5928 -2.3883 0.6810
H 2.0161 -1.3123 2.5837
O -3.8323 1.4623 -1.4754
H 0.0608 -2.6042 -0.0450
H 1.4357 0.2542 3.1457
H -3.8110 2.3769 -1.7840
C 2.0271 -0.2417 2.3744
C -2.4486 -0.3986 -1.0262
H 2.3590 2.3603 0.3527
H 0.8853 2.1735 -0.6127
H -0.3797 -0.7393 -1.6318
H 2.4013 -1.8371 -0.4529
H 3.4112 -0.4008 -0.5621
H 2.0199 -0.5710 -1.6244
C -0.4078 -0.4988 0.5686
SMILES: C[Si](C)(C)[C@@H]1C[C@H]1CC(=O)O